# Tautomeric equilibria, calculated (isolated molecules, 298.15 K, ±0.5 kcal/mol)

tautomer A: tautomer B, ΔH (A to B) (kcal/mol), ΔG (A to B) (kcal/mol)
- CCS(=O)(=O)NC=C(N)O: CCS(=O)(=O)NCC(N)=O, -22.6, -22.3
- CCS(=O)(=O)NCC(=N)O: CCS(=O)(=O)NCC(N)=O, -12.5, -12.5
- CCS(=O)(=O)NC=CO: CCS(=O)(=O)NCC=O, -5.2, -5.9